# Calculated conformers (gas phase, atoms numbered as in the SMILES, hydrogens last, from a machine-learned potential, ±0.1 kcal/mol)

## C=CO[C@H](/C=C\[C@@H]1CO1)C(C)=O

conformer	shape	energy above the lowest (kcal/mol)
1	C1-C2-O3-C4 -2°; C2-O3-C4-C5 -168°; O3-C4-C5-C6 139°; C5-C6-C7-C8 58°; O3-C4-C10-C11 29°	0.00
2	C1-C2-O3-C4 0°; C2-O3-C4-C5 -79°; O3-C4-C5-C6 143°; C5-C6-C7-C8 68°; O3-C4-C10-C11 -17°	0.15
3	C1-C2-O3-C4 -3°; C2-O3-C4-C5 -169°; O3-C4-C5-C6 155°; C5-C6-C7-C8 -75°; O3-C4-C10-C11 33°	0.77
4	C1-C2-O3-C4 2°; C2-O3-C4-C5 -75°; O3-C4-C5-C6 161°; C5-C6-C7-C8 -140°; O3-C4-C10-C11 37°	0.83
5	C1-C2-O3-C4 1°; C2-O3-C4-C5 -169°; O3-C4-C5-C6 130°; C5-C6-C7-C8 96°; O3-C4-C10-C11 -159°	2.31

## C=CO[C@H](/C=C/[C@@H]1CO1)C(F)F

conformer	shape	energy above the lowest (kcal/mol)
1	C1-C2-O3-C4 8°; C2-O3-C4-C5 -84°; O3-C4-C5-C6 -3°; C5-C6-C7-C8 -150°; O3-C4-C10-F11 -68°	0.00
2	C1-C2-O3-C4 7°; C2-O3-C4-C5 -83°; O3-C4-C5-C6 -6°; C5-C6-C7-C8 68°; O3-C4-C10-F11 -173°	0.78
3	C1-C2-O3-C4 0°; C2-O3-C4-C5 -77°; O3-C4-C5-C6 138°; C5-C6-C7-C8 69°; O3-C4-C10-F11 -63°	1.03
4	C1-C2-O3-C4 -1°; C2-O3-C4-C5 -157°; O3-C4-C5-C6 4°; C5-C6-C7-C8 68°; O3-C4-C10-F11 -171°	1.49
5	C1-C2-O3-C4 173°; C2-O3-C4-C5 -78°; O3-C4-C5-C6 -6°; C5-C6-C7-C8 69°; O3-C4-C10-F11 70°	1.74